Bond lengths and angles, calculated (gas phase, atoms numbered as in the SMILES, hydrogens last)

CC(=O)c1cc(N)ccn1:

bond: length (Å)
C1-C2: 1.501
C2=O3: 1.214
C2-C4: 1.504
C4:C5: 1.387
C5:C6: 1.394
C6-N7: 1.379
C6:C8: 1.398
C8:C9: 1.385
C9:N10: 1.335
N10:C4: 1.338

angle: value (degrees)
C1-C2-O3: 122.5
C1-C2-C4: 117.5
O3-C2-C4: 120.0
C2-C4-C5: 118.7
C2-C4-N10: 116.9
C5-C4-N10: 124.4
C4-C5-C6: 118.9
C5-C6-N7: 121.3
C5-C6-C8: 117.2
N7-C6-C8: 121.4
C6-C8-C9: 119.1
C8-C9-N10: 124.3
C9-N10-C4: 116.1

CC(=O)c1cc(S(C)(=O)=O)ccn1:

bond: length (Å)
C1-C2: 1.499
C2=O3: 1.212
C2-C4: 1.506
C4:C5: 1.393
C5:C6: 1.385
C6-S7: 1.775
S7-C8: 1.765
S7=O9: 1.432
S7=O10: 1.430
C6:C11: 1.388
C11:C12: 1.391
C12:N13: 1.334
N13:C4: 1.336

angle: value (degrees)
C1-C2-O3: 123.1
C1-C2-C4: 117.6
O3-C2-C4: 119.4
C2-C4-C5: 119.1
C2-C4-N13: 117.4
C5-C4-N13: 123.5
C4-C5-C6: 117.4
C5-C6-S7: 120.0
C5-C6-C11: 120.2
S7-C6-C11: 119.8
C6-S7-C8: 102.8
C6-S7-O9: 107.4
C6-S7-O10: 107.7
C8-S7-O9: 108.1

CC(=O)c1ccnc(C#N)c1:

bond: length (Å)
C1-C2: 1.503
C2=O3: 1.211
C2-C4: 1.504
C4:C5: 1.391
C5:C6: 1.389
C6:N7: 1.335
N7:C8: 1.335
C8-C9: 1.443
C9#N10: 1.157
C8:C11: 1.394
C11:C4: 1.390

angle: value (degrees)
C1-C2-O3: 122.1
C1-C2-C4: 118.4
O3-C2-C4: 119.5
C2-C4-C5: 119.1
C2-C4-C11: 122.7
C5-C4-C11: 118.2
C4-C5-C6: 119.0
C5-C6-N7: 123.7
C6-N7-C8: 116.7
N7-C8-C9: 116.7
N7-C8-C11: 124.3
C9-C8-C11: 119.0
C8-C9-N10: 177.4
C8-C11-C4: 118.2

CC(=O)c1ccnc(C(N)=O)c1:

bond: length (Å)
C1-C2: 1.504
C2=O3: 1.212
C2-C4: 1.502
C4:C5: 1.393
C5:C6: 1.387
C6:N7: 1.337
N7:C8: 1.334
C8-C9: 1.506
C9-N10: 1.347
C9=O11: 1.218
C8:C12: 1.391
C12:C4: 1.389

angle: value (degrees)
C1-C2-O3: 122.0
C1-C2-C4: 118.2
O3-C2-C4: 119.8
C2-C4-C5: 119.1
C2-C4-C12: 122.6
C5-C4-C12: 118.3
C4-C5-C6: 118.9
C5-C6-N7: 123.3
C6-N7-C8: 117.4
N7-C8-C9: 117.7
N7-C8-C12: 123.7
C9-C8-C12: 118.5
C8-C9-N10: 114.1
C8-C9-O11: 121.2

CC(=O)c1ccnc(CN)c1:

bond: length (Å)
C1-C2: 1.505
C2=O3: 1.213
C2-C4: 1.500
C4:C5: 1.392
C5:C6: 1.386
C6:N7: 1.337
N7:C8: 1.336
C8-C9: 1.508
C9-N10: 1.459
C8:C11: 1.394
C11:C4: 1.390

angle: value (degrees)
C1-C2-O3: 121.6
C1-C2-C4: 118.3
O3-C2-C4: 120.1
C2-C4-C5: 119.1
C2-C4-C11: 122.4
C5-C4-C11: 118.5
C4-C5-C6: 118.3
C5-C6-N7: 123.7
C6-N7-C8: 117.8
N7-C8-C9: 115.6
N7-C8-C11: 122.7
C9-C8-C11: 121.7
C8-C9-N10: 112.0
C8-C11-C4: 119.0